Calculated geometry and vibrations of O=CN1CO[C@]2(OC(F)(F)F)NCN(CCc3ccccc3)[C@@H]2C1, C15H18F3N3O3 (gas phase, Å, at the energy minimum)

42
O=CN1CO[C@]2(OC(F)(F)F)NCN(CCc3ccccc3)[C@@H]2C1 C15H18F3N3O3
O -2.075 -2.662 -3.450
C -1.882 -1.537 -3.851
N -0.762 -0.800 -3.573
C -0.738 0.616 -3.818
O -0.494 1.338 -2.614
C -1.058 0.772 -1.478
O -2.486 0.643 -1.658
C -3.272 1.722 -1.463
F -4.415 1.498 -2.104
F -3.564 1.916 -0.182
F -2.750 2.851 -1.937
N -0.700 1.567 -0.350
C -0.197 0.645 0.653
N 0.415 -0.450 -0.112
C 0.641 -1.676 0.645
C 1.935 -1.662 1.455
C 1.962 -0.634 2.552
C 2.823 0.460 2.489
C 2.807 1.439 3.478
C 1.927 1.333 4.549
C 1.073 0.237 4.630
C 1.094 -0.738 3.641
C -0.535 -0.656 -1.199
C 0.088 -1.222 -2.471
H -2.583 -1.008 -4.512
H 0.090 0.897 -4.466
H -1.686 0.917 -4.268
H 0.008 2.227 -0.638
H 0.514 1.140 1.306
H -1.034 0.273 1.262
H 0.700 -2.499 -0.069
H -0.216 -1.887 1.304
H 2.767 -1.491 0.772
H 2.064 -2.657 1.886
H 3.502 0.551 1.650
H 3.479 2.283 3.411
H 1.911 2.093 5.317
H 0.392 0.143 5.464
H 0.426 -1.588 3.711
H -1.387 -1.279 -0.896
H 1.086 -0.808 -2.607
H 0.130 -2.306 -2.461

Vibrational wavenumbers, cm⁻¹: 13, 27, 38, 47, 52, 58, 68, 97, 116, 168, 176, 194, 200, 214, 270, 308, 329, 338, 344, 370, 378, 392, 411, 423, 462, 480, 502, 521, 528, 553, 567, 622, 629, 637, 649, 686, 706, 712, 752, 759, 769, 783, 816, 861, 881, 902, 912, 933, 953, 981, 989, 1006, 1013, 1021, 1024, 1029, 1046, 1051, 1066, 1077, 1081, 1102, 1109, 1135, 1163, 1173, 1176, 1180, 1199, 1217, 1224, 1231, 1234, 1238, 1260, 1272, 1278, 1306, 1313, 1320, 1329, 1332, 1357, 1371, 1382, 1386, 1406, 1412, 1423, 1442, 1448, 1477, 1480, 1489, 1491, 1496, 1532, 1534, 1534, 1632, 1654, 1761, 2948, 2961, 2996, 3001, 3037, 3056, 3073, 3081, 3095, 3112, 3148, 3156, 3167, 3173, 3187, 3196, 3208, 3568
Zero-point energy: 209.6 kcal/mol
Entropy at 298.15 K (vibrations below 60 cm^-1 counted as 60): 626.6 J/(mol K)
Rotational constants (GHz): 0.396, 0.146, 0.123